Computed bond dissociation enthalpy by substituent (isolated molecules, 298.15 K, machine-learned potential, ±2 kJ/mol):

{"substituent": "cyano", "molecule": "COCNC(=O)C(N)C#N", "product": "COCNC(=O)[C](N)C#N + [H]", "bond_dissociation_enthalpy_kj_per_mol": 306.5}
{"substituent": "amino", "molecule": "COCNC(=O)C(N)N", "product": "COCNC(=O)[C](N)N + [H]", "bond_dissociation_enthalpy_kj_per_mol": 341.7}
{"substituent": "methoxycarbonyl", "molecule": "COCNC(=O)C(N)C(=O)OC", "product": "COCNC(=O)[C](N)C(=O)OC + [H]", "bond_dissociation_enthalpy_kj_per_mol": 298.9}
{"substituent": "acetyl", "molecule": "COCNC(=O)C(N)C(C)=O", "product": "COCNC(=O)[C](N)C(C)=O + [H]", "bond_dissociation_enthalpy_kj_per_mol": 328.4}
{"substituent": "benzyl", "molecule": "COCNC(=O)C(N)Cc1ccccc1", "product": "COCNC(=O)[C](N)Cc1ccccc1 + [H]", "bond_dissociation_enthalpy_kj_per_mol": 362.2}

{"substituent": "acetamido", "molecule": "CC(=O)Nc1cc(Br)ccn1", "product": "CC(=O)Nc1cc(Br)c[c]n1 + [H]", "bond_dissociation_enthalpy_kj_per_mol": 452.3}
{"substituent": "dimethylamino", "molecule": "CN(C)c1cc(Br)ccn1", "product": "CN(C)c1cc(Br)c[c]n1 + [H]", "bond_dissociation_enthalpy_kj_per_mol": 446.2}
{"substituent": "hydroxy", "molecule": "Oc1cc(Br)ccn1", "product": "Oc1cc(Br)c[c]n1 + [H]", "bond_dissociation_enthalpy_kj_per_mol": 454.8}
{"substituent": "cyclopropyl", "molecule": "Brc1ccnc(C2CC2)c1", "product": "Brc1c[c]nc(C2CC2)c1 + [H]", "bond_dissociation_enthalpy_kj_per_mol": 440.9}
{"substituent": "cyano", "molecule": "N#Cc1cc(Br)ccn1", "product": "N#Cc1cc(Br)c[c]n1 + [H]", "bond_dissociation_enthalpy_kj_per_mol": 453.9}

{"substituent": "vinyl", "molecule": "C=CCC(OC)OC", "product": "[CH2]OC(CC=C)OC + [H]", "bond_dissociation_enthalpy_kj_per_mol": 401.9}
{"substituent": "4-cyanophenyl", "molecule": "COC(Cc1ccc(C#N)cc1)OC", "product": "[CH2]OC(Cc1ccc(C#N)cc1)OC + [H]", "bond_dissociation_enthalpy_kj_per_mol": 402.9}
{"substituent": "cyano", "molecule": "COC(CC#N)OC", "product": "[CH2]OC(CC#N)OC + [H]", "bond_dissociation_enthalpy_kj_per_mol": 404.8}
{"substituent": "acetoxy", "molecule": "COC(COC(C)=O)OC", "product": "[CH2]OC(COC(C)=O)OC + [H]", "bond_dissociation_enthalpy_kj_per_mol": 406.2}
{"substituent": "4-aminophenyl", "molecule": "COC(Cc1ccc(N)cc1)OC", "product": "[CH2]OC(Cc1ccc(N)cc1)OC + [H]", "bond_dissociation_enthalpy_kj_per_mol": 402.5}